Reaction enthalpies from bond strengths (computed, gas phase, 298.15 K, bond dissociation enthalpies in kJ/mol, from a machine-learned potential, ±2 kJ/mol)

CSc1cccc(C2CC2)c1Cl + ClCl -> CSc1cccc(C2CC2Cl)c1Cl + Cl; broken C-H in CSc1cccc(C2CC2)c1Cl 453.6, Cl-Cl in ClCl 242.0; formed C-Cl in CSc1cccc(C2CC2Cl)c1Cl 382.8, H-Cl in Cl 431.1; ΔH 695.6 - 813.9 = -118.3 kJ/mol